# Computed acidities (isolated molecules, 298.15 K, ±2 kJ/mol)

## CC(C)CNS(=O)(=O)Cc1ccccc1

ion formed: atom | deprotonation enthalpy (kJ/mol)
- CC(C)C[N-]S(=O)(=O)Cc1ccccc1: N | 1438.9
- CC(C)CNS(=O)(=O)[CH-]c1ccccc1: C | 1479.0

## CC(C)CS(=O)(=O)NCBr

- CC(C)[CH-]S(=O)(=O)NCBr: C | 1514.5

## CC(C)CS(=O)(=O)NCC#N

- CC(C)CS(=O)(=O)[N-]CC#N: N | 1390.9
- CC(C)CS(=O)(=O)N[CH-]C#N: C | 1467.1
- CC(C)[CH-]S(=O)(=O)NCC#N: C | 1492.4

## CC(C)CS(=O)(=O)NCC(=O)O

- CC(C)CS(=O)(=O)NCC(=O)[O-]: O | 1356.2
- CC(C)CS(=O)(=O)[N-]CC(=O)O: N | 1383.8
- CC(C)CS(=O)(=O)N[CH-]C(=O)O: C | 1447.4
- CC(C)[CH-]S(=O)(=O)NCC(=O)O: C | 1473.1

## CC(C)CS(=O)(=O)NCC(C)(C)C

- CC(C)CS(=O)(=O)[N-]CC(C)(C)C: N | 1440.0
- CC(C)[CH-]S(=O)(=O)NCC(C)(C)C: C | 1534.0

## CC(C)CS(=O)(=O)NCC1CC1

- CC(C)CS(=O)(=O)[N-]CC1CC1: N | 1447.3
- CC(C)[CH-]S(=O)(=O)NCC1CC1: C | 1541.3